Calculated torsional profiles (gas phase, the rest relaxed at each angle, atoms numbered as in the SMILES, hydrogens last, from a machine-learned potential, ±0.1 kcal/mol)

C/N=C(/C)[C@@H]1CO1

N2-C3-C5-C6 angle (degrees): torsional energy (kcal/mol)
-165: 1.1
-150: 0.7
-135: 0.3
-120: 0.0
-105: 0.2
-90: 0.6
-75: 1.3
-60: 1.5
-45: 2.3
-30: 3.9
-15: 5.6
0: 6.1
15: 5.0
30: 3.7
45: 3.7
60: 3.0
75: 2.7
90: 2.2
105: 1.8
120: 1.8
135: 2.1
150: 2.3
165: 2.2
180: 1.7

CS(=O)(=O)c1ccncn1

C1-S2-C5-C6 angle (degrees): torsional energy (kcal/mol)
-165: 0.3
-150: 0.1
-135: 0.0
-120: 0.3
-105: 1.1
-90: 2.2
-75: 3.4
-60: 4.5
-45: 5.3
-30: 5.6
-15: 5.5
0: 5.4
15: 5.5
30: 5.6
45: 5.3
60: 4.5
75: 3.4
90: 2.2
105: 1.1
120: 0.3
135: 0.0
150: 0.1
165: 0.3
180: 0.5